## Calculated proton affinities (gas phase, 298.15 K, ±0.6 kcal/mol)

### CC(=O)Oc1ccc2cccc(CO)c2c1

ion formed,atom,proton affinity (kcal/mol)
CC(=[OH+])Oc1ccc2cccc(CO)c2c1,O,204.9
CC(=O)Oc1ccc2cccc(C[OH2+])c2c1,O,203.7
CC(=O)[OH+]c1ccc2cccc(CO)c2c1,O,185.7

### CC(=O)Oc1ccc2cccc(N(C)C)c2c1

ion formed,atom,proton affinity (kcal/mol)
CC(=O)Oc1ccc2cccc([NH+](C)C)c2c1,N,228.5
CC(=[OH+])Oc1ccc2cccc(N(C)C)c2c1,O,205.1
CC(=O)[OH+]c1ccc2cccc(N(C)C)c2c1,O,185.4

### CC(=O)Oc1ccc2cccc(N)c2c1

ion formed,atom,proton affinity (kcal/mol)
CC(=O)Oc1ccc2cccc([NH3+])c2c1,N,215.2
CC(=[OH+])Oc1ccc2cccc(N)c2c1,O,203.8
CC(=O)[OH+]c1ccc2cccc(N)c2c1,O,184.8

### CC(=O)Oc1ccc2cccc(OC(C)=O)c2c1

ion formed,atom,proton affinity (kcal/mol)
CC(=O)Oc1cccc2ccc(OC(C)=[OH+])cc12,O,207.5
CC(=O)Oc1ccc2cccc(OC(C)=[OH+])c2c1,O,205.6

### CC(=O)Oc1ccc2ccccc2c1

ion formed,atom,proton affinity (kcal/mol)
CC(=[OH+])Oc1ccc2ccccc2c1,O,202.4
CC(=O)[OH+]c1ccc2ccccc2c1,O,183.5

### CC(=O)Oc1cccc2ccc(C#N)cc12

ion formed,atom,proton affinity (kcal/mol)
CC(=O)Oc1cccc2ccc(C#[NH+])cc12,N,197.7